**Bond lengths and angles of OC/C=N\CC(F)(F)F (calculated, gas phase, atoms numbered as in the SMILES, hydrogens last)**

bond: length (Å)
O1-C2: 1.418
C2-C3: 1.508
C3=N4: 1.272
N4-C5: 1.452
C5-C6: 1.510
C6-F7: 1.328
C6-F8: 1.336
C6-F9: 1.347

angle: value (degrees)
O1-C2-C3: 109.3
C2-C3-N4: 130.3
C3-N4-C5: 119.6
N4-C5-C6: 110.1
C5-C6-F7: 112.9
C5-C6-F8: 110.4
C5-C6-F9: 111.2
F7-C6-F8: 107.8
F7-C6-F9: 107.2
F8-C6-F9: 107.0